**Computed bonds broken and formed (gas phase, 298.15 K, bond dissociation enthalpies in kJ/mol, ±2 kJ/mol)**

COC(CC=O)OC + S (hydrogen sulfide) -> O=CS + COC(C)OC; broken C-C in COC(CC=O)OC 350.5, S-H in S (hydrogen sulfide) 380.5; formed C-S in O=CS 309.2, C-H in COC(C)OC 430.6; ΔH 731.0 - 739.8 = -8.8 kJ/mol